**Conformers of CCCC(=O)C[C@@H](O)c1cccs1 (calculated, isolated molecules, atoms numbered as in the SMILES, hydrogens last, ±0.1 kcal/mol)**

conformer	shape	relative energy (kcal/mol)
1	C1-C2-C3-C4 72°; C2-C3-C4-O5 9°; C3-C4-C6-C7 -125°; C4-C6-C7-O8 -65°; C6-C7-O8-H24 42°; hydrogen bond O8-H···O5 1.95 Å	0.00
2	C1-C2-C3-C4 -69°; C2-C3-C4-O5 -20°; C3-C4-C6-C7 169°; C4-C6-C7-O8 61°; C6-C7-O8-H24 -61°; hydrogen bond O8-H···O5 2.03 Å	0.02
3	C1-C2-C3-C4 -179°; C2-C3-C4-O5 89°; C3-C4-C6-C7 166°; C4-C6-C7-O8 62°; C6-C7-O8-H24 -59°; hydrogen bond O8-H···O5 2.03 Å	0.51
4	C1-C2-C3-C4 -57°; C2-C3-C4-O5 121°; C3-C4-C6-C7 176°; C4-C6-C7-O8 61°; C6-C7-O8-H24 -62°; hydrogen bond O8-H···O5 2.07 Å	0.72
5	C1-C2-C3-C4 -63°; C2-C3-C4-O5 120°; C3-C4-C6-C7 -135°; C4-C6-C7-O8 -64°; C6-C7-O8-H24 45°; hydrogen bond O8-H···O5 1.94 Å	0.87